Relaxed molecules, calculated positions (pm). Atoms in no particular order

23
C10H10F2O
H -120.8 -250.2 -135.9
C 179.9 98.1 -85.3
C 54.4 -5.9 105.5
C -72.2 -181.6 -67.7
C 82.7 -0.3 -30.6
F -62.8 304.9 -163.2
H 252.6 58.0 -155.1
H -218.9 -367.0 51.9
H -29.7 238.1 22.1
H -171.7 -326.1 216.9
O 234.6 193.7 5.8
C -37.1 -98.6 154.0
F 36.1 423.6 -8.6
C -102.3 -187.3 68.3
H -299.7 -235.9 136.9
H 200.1 299.5 -175.8
H 41.6 -86.9 -222.8
H 105.2 61.8 172.8
C 19.5 -89.5 -116.9
C 19.1 297.2 -55.0
C 150.7 241.5 -98.6
C -203.5 -284.8 121.4
H -57.8 -102.3 260.1

SMILES: Cc1ccc([C@@H]2O[C@@H]2C(F)F)cc1


18
C5H9NO2S
H -52.4 167.2 -39.2
O -164.3 -115.3 -113.3
C 92.3 -123.4 129.7
C -22.6 62.3 -35.9
H -199.5 55.5 146.2
H 145.5 -143.6 222.2
H -312.0 -57.5 77.8
S 70.2 54.8 123.4
H -4.9 -172.3 130.3
H 59.2 -71.8 -188.5
C -147.1 -26.0 -32.6
H 176.1 210.5 -151.9
N -235.0 5.9 65.4
C 164.8 110.6 -191.9
O -24.9 89.6 232.5
H 151.7 -155.0 44.2
H 232.2 80.7 -270.8
C 70.8 27.4 -147.1

SMILES: C=C[C@@H](C(N)=O)[S@](C)=O


20
C4H12O3Si
H 161.2 36.6 228.4
Si 217.1 113.5 115.7
O -79.7 99.1 -167.7
H 99.9 -1.7 -148.6
C 81.4 158.9 -7.5
H -109.8 -313.6 47.8
H -106.0 -20.1 75.3
H -230.3 -313.8 -82.7
H 125.7 226.2 -82.0
O -107.7 -153.2 -83.0
C 22.0 42.9 -85.7
H 279.6 237.1 165.9
H 41.1 -118.6 56.4
C -178.3 -251.6 -10.6
H -91.1 243.8 2.5
H -250.8 -205.7 57.1
H -135.5 25.8 -195.6
O -19.9 227.7 65.4
C -37.7 -64.8 2.3
H 318.7 31.4 46.5

SMILES: COC[C@@H](O)[C@@H](O)[SiH3]